Calculated positions (bohr), relaxed molecules. Atoms in no particular order

{"atoms": ["H", "H", "S", "C", "H", "C", "H", "O", "C", "N", "C", "H", "H", "H", "H", "H", "C", "H", "C", "C", "H", "C", "H", "H"],
 "positions": [[6.451, -6.338, 2.769], [-0.403, -5.385, 0.46], [1.062, 1.317, 1.997], [-0.844, 3.282, -2.48], [-2.115, 4.66, -3.337], [3.466, -4.078, 0.928], [-3.697, 3.943, 3.469], [4.425, -6.042, -0.687], [-0.467, -1.501, 1.178], [1.713, 3.805, -3.36], [0.715, -3.711, 0.837], [-1.535, 1.396, -2.987], [3.313, -7.832, 2.727], [-0.095, 5.391, 0.865], [1.805, 3.623, -5.258], [4.613, -2.38, 0.951], [4.565, -6.394, 1.981], [2.919, 2.519, -2.615], [-5.677, 2.85, 0.227], [-0.982, 3.594, 0.371], [-5.657, 2.366, -1.758], [-3.584, 3.491, 1.473], [-2.508, -1.394, 1.073], [-7.484, 2.813, 1.177]]}

Bonds of each atom but hydrogen, with their lengths:
S3: C9 3.309, C20 3.465
C4: H5 2.061, N10 2.754, H12 2.072, C20 2.871
C6: O8 2.718, C11 2.777, H16 2.049, C17 2.771
O8: C6 2.718, C17 2.695
C9: S3 3.309, C11 2.529, H23 2.046
N10: C4 2.754, H15 1.909, H18 1.914
C11: H2 2.048, C6 2.777, C9 2.529
C17: H1 2.045, C6 2.771, O8 2.695, H13 2.047
C19: H21 2.043, C22 2.519, H24 2.042
C20: S3 3.465, C4 2.871, H14 2.064, C22 2.828
C22: H7 2.050, C19 2.519, C20 2.828

Double bonds: C9=C11, C19=C22

SMILES: C=C[C@H](CN)S/C=C\[C@H]1CO1

Atoms in the order of the SMILES: C19, C22, C20, C4, N10, S3, C9, C11, C6, C17, O8


{"atoms": ["H", "C", "C", "H", "H", "H", "C", "C", "H", "C", "H", "F", "H", "H", "H", "C", "C", "H", "H"],
 "positions": [[-2.193, 0.701, -4.089], [2.812, -4.219, 0.649], [2.777, -2.484, 2.936], [2.057, -3.509, 4.58], [-5.327, 1.886, -4.117], [1.216, 1.139, 4.252], [-2.899, 3.739, -1.471], [1.252, -0.118, 2.632], [3.608, -3.269, -0.995], [-0.049, 0.563, 0.569], [4.709, -1.948, 3.435], [-2.742, 3.986, -5.909], [-1.357, 4.088, 2.129], [0.912, -4.848, 0.163], [3.951, -5.889, 1.029], [-1.471, 2.911, 0.455], [-3.341, 2.393, -3.898], [-3.86, 5.537, -1.286], [-0.048, -0.661, -1.069]]}

Bonds of each atom but hydrogen, with their lengths:
C2: C3 2.871, H9 2.059, H14 2.060, H15 2.057
C3: C2 2.871, H4 2.067, C8 2.831, H11 2.066
C7: C16 2.537, C17 2.810, H18 2.047
C8: C3 2.831, H6 2.051, C10 2.532
C10: C8 2.532, C16 2.747, H19 2.045
F12: C17 2.634
C16: C7 2.537, C10 2.747, H13 2.050
C17: H1 2.054, H5 2.061, C7 2.810, F12 2.634

Double bonds: C7=C16, C8=C10

SMILES: CC/C=C/C=C\CF

Atoms in the order of the SMILES: C2, C3, C8, C10, C16, C7, C17, F12


{"atoms": ["H", "S", "C", "C", "H", "H", "C", "H", "H", "C", "C", "H", "H", "H", "S", "H", "C", "H", "H", "H", "C", "H", "H", "O", "C", "C", "C", "C"],
 "positions": [[3.564, -2.279, 2.169], [2.193, 3.714, 4.105], [-2.606, -2.298, 0.511], [-0.827, 2.253, 4.001], [-1.743, 4.978, -1.468], [0.743, 2.717, -1.195], [-0.467, -1.899, 1.998], [-1.026, -4.412, -6.743], [-4.068, -3.697, -2.989], [-0.041, -4.13, -2.813], [-2.39, -3.4, -1.859], [-2.425, -1.104, 5.479], [2.102, -5.331, -6.049], [-4.439, -1.717, 1.205], [2.262, 6.973, -0.597], [-0.589, 7.013, 2.971], [0.164, -5.365, -5.361], [0.512, 4.627, -3.935], [0.927, -0.992, 5.706], [2.488, 8.172, 3.681], [-0.692, -0.563, 4.509], [-0.44, -7.333, -5.273], [3.931, -4.251, -2.027], [-2.755, 3.339, 3.458], [0.226, 4.58, -1.901], [1.427, 6.722, 2.686], [1.881, -2.609, 1.054], [2.088, -3.713, -1.323]]}

Bonds of each atom but hydrogen, with their lengths:
S2: C4 3.356, C26 3.413
C3: C7 2.635, C11 2.623, H14 2.044
C4: S2 3.356, C21 2.865, O24 2.278
C7: C3 2.635, C21 2.853, C27 2.628
C10: C11 2.638, C17 2.839, C28 2.632
C11: C3 2.623, H9 2.045, C10 2.638
S15: C25 3.402, C26 3.397
C17: H8 2.058, C10 2.839, H13 2.057, H22 2.060
C21: C4 2.865, C7 2.853, H12 2.058, H19 2.059
O24: C4 2.278
C25: H5 2.055, H6 2.058, S15 3.402, H18 2.055
C26: S2 3.413, S15 3.397, H16 2.057, H20 2.054
C27: H1 2.046, C7 2.628, C28 2.629
C28: C10 2.632, H23 2.045, C27 2.629

Double bond: C4=O24
Aromatic bonds: C3:C7, C3:C11, C7:C27, C10:C11, C10:C28, C27:C28

SMILES: CSCSC(=O)Cc1ccc(C)cc1

Atoms in the order of the SMILES: C25, S15, C26, S2, C4, O24, C21, C7, C3, C11, C10, C17, C28, C27


{"atoms": ["N", "C", "F", "C", "H", "H", "H", "H", "H", "H", "C", "H", "N", "C", "H", "H"],
 "positions": [[-3.142, -3.405, -1.081], [0.618, -0.849, -0.658], [2.568, 5.173, 4.046], [2.3, 2.985, 2.646], [-4.137, -4.617, -2.171], [-4.21, -1.829, -0.886], [2.446, -0.382, -1.504], [-1.038, -1.853, -4.187], [0.959, -1.72, 1.187], [2.257, 1.387, 3.948], [-0.088, 3.129, 1.122], [0.37, -4.404, -2.552], [-0.896, 1.444, -0.377], [-0.779, -2.71, -2.319], [3.95, 2.797, 1.425], [-1.181, 4.851, 1.36]]}

Bonds of each atom but hydrogen, with their lengths:
N1: H5 1.910, H6 1.914, C14 2.757
C2: H7 2.068, H9 2.069, N13 2.762, C14 2.859
F3: C4 2.611
C4: F3 2.611, H10 2.062, C11 2.837, H15 2.061
C11: C4 2.837, N13 2.396, H16 2.053
N13: C2 2.762, C11 2.396
C14: N1 2.757, C2 2.859, H8 2.071, H12 2.060

Double bond: C11=N13

SMILES: NCC/N=C\CF

Atoms in the order of the SMILES: N1, C14, C2, N13, C11, C4, F3


{"atoms": ["O", "H", "H", "C", "H", "H", "H", "P", "H", "H", "H", "H", "C", "C", "C", "C", "C", "H", "H", "H", "C", "C", "C", "H", "C", "Br", "H", "H", "C", "H"],
 "positions": [[1.936, -1.713, -1.009], [0.478, -1.18, -5.946], [-1.558, -0.985, -2.515], [3.243, -0.661, -2.993], [-7.759, -0.199, 6.548], [-3.605, 4.232, 5.376], [-0.778, -4.07, 2.302], [-3.234, -0.379, 5.831], [-6.987, 1.259, 3.629], [-2.67, 1.377, 1.602], [0.22, 0.471, 2.991], [-0.934, 3.346, 7.203], [5.65, 0.214, -2.389], [-2.913, 2.931, 6.818], [-6.571, -0.335, 4.872], [3.819, 0.688, -7.278], [6.213, 1.581, -6.698], [8.989, 2.013, -3.763], [-3.713, -3.266, 0.971], [-3.972, 3.238, 8.557], [2.311, -0.445, -5.438], [-1.736, -0.112, 2.693], [-0.574, -2.341, -1.319], [7.367, 2.448, -8.14], [-1.781, -2.61, 1.251], [-0.929, -5.591, -3.162], [-7.058, -2.087, 3.908], [6.32, 0.001, -0.471], [7.124, 1.332, -4.24], [3.1, 0.849, -9.182]]}

Bonds of each atom but hydrogen, with their lengths:
O1: C4 2.598, C23 2.606
C4: O1 2.598, C13 2.631, C21 2.626
P8: C14 3.469, C15 3.472, C22 3.487
C13: C4 2.631, H28 2.043, C29 2.617
C14: H6 2.062, P8 3.469, H12 2.058, H20 2.059
C15: H5 2.059, P8 3.472, H9 2.064, H27 2.058
C16: C17 2.620, C21 2.635, H30 2.042
C17: C16 2.620, H24 2.040, C29 2.633
C21: H2 2.039, C4 2.626, C16 2.635
C22: P8 3.487, H10 2.069, H11 2.063, C25 2.885
C23: O1 2.606, H3 2.058, C25 2.852, Br26 3.753
C25: H7 2.060, H19 2.059, C22 2.885, C23 2.852
Br26: C23 3.753
C29: C13 2.617, C17 2.633, H18 2.042

Aromatic bonds: C4:C13, C4:C21, C13:C29, C16:C17, C16:C21, C17:C29

SMILES: CP(C)CC[C@H](Br)Oc1ccccc1

Atoms in the order of the SMILES: C15, P8, C14, C22, C25, C23, Br26, O1, C4, C21, C16, C17, C29, C13


{"atoms": ["C", "C", "C", "H", "H", "H", "C", "C", "H", "H", "H", "C", "H", "C", "H", "C", "C", "H", "O", "C", "H", "C", "C", "H", "C", "Cl"],
 "positions": [[1.065, 4.308, -3.494], [0.534, 0.472, -0.907], [0.166, -4.976, 6.164], [3.079, 3.954, -3.464], [7.365, -4.085, 0.845], [-0.519, -4.982, 1.42], [-3.153, 3.131, -2.323], [0.906, -7.298, 5.533], [-6.102, 5.592, -3.644], [1.528, -7.824, 3.666], [2.518, 0.11, -1.264], [5.397, -3.844, 1.163], [0.927, -8.722, 6.989], [0.15, 6.417, -4.762], [-4.464, 1.855, -1.416], [-0.687, -1.034, 0.705], [3.17, -3.578, 1.548], [1.418, 7.699, -5.718], [-0.045, -2.907, 4.656], [-0.555, 2.642, -2.242], [-0.377, -4.492, 8.072], [-2.431, 6.86, -4.791], [-4.096, 5.225, -3.582], [-2.653, -0.726, 1.182], [0.461, -3.262, 2.03], [-3.606, 9.469, -6.371]]}

Bonds of each atom but hydrogen, with their lengths:
C1: H4 2.045, C14 2.625, C20 2.640
C2: H11 2.048, C16 2.521, C20 2.771
C3: C8 2.517, O19 2.569, H21 2.042
C7: H15 2.042, C20 2.645, C23 2.619
C8: C3 2.517, H10 2.037, H13 2.037
C12: H5 2.008, C17 2.276
C14: C1 2.625, H18 2.041, C22 2.619
C16: C2 2.521, H24 2.046, C25 2.835
C17: C12 2.276, C25 2.770
O19: C3 2.569, C25 2.698
C20: C1 2.640, C2 2.771, C7 2.645
C22: C14 2.619, C23 2.628, Cl26 3.269
C23: C7 2.619, H9 2.040, C22 2.628
C25: H6 2.071, C16 2.835, C17 2.770, O19 2.698
Cl26: C22 3.269

Double bonds: C2=C16, C3=C8
Triple bond: C12#C17
Aromatic bonds: C1:C14, C1:C20, C7:C20, C7:C23, C14:C22, C22:C23

SMILES: C#C[C@H](/C=C/c1ccc(Cl)cc1)OC=C

Atoms in the order of the SMILES: C12, C17, C25, C16, C2, C20, C7, C23, C22, Cl26, C14, C1, O19, C3, C8